# Bonds broken and formed (computed, gas phase, 298.15 K, bond dissociation enthalpies in kcal/mol, machine-learned potential, ±0.5 kcal/mol)

CC(=O)c1ccc(C#N)nc1 + water, O -> methanol, CO + N#Cc1ccc(C=O)cn1; broken C-C in CC(=O)c1ccc(C#N)nc1 86.7, O-H in water, O 118.6; formed C-O in methanol, CO 91.8, C-H in N#Cc1ccc(C=O)cn1 91.7; ΔH 205.3 - 183.5 = 21.8 kcal/mol

Nc1cc(CO)ccn1 + chlorine, ClCl -> Nc1nccc(CO)c1Cl + hydrogen chloride, Cl; broken C-H in Nc1cc(CO)ccn1 112.9, Cl-Cl in chlorine, ClCl 57.8; formed C-Cl in Nc1nccc(CO)c1Cl 97.9, H-Cl in hydrogen chloride, Cl 103.0; ΔH 170.7 - 200.9 = -30.2 kcal/mol

O=Cc1cc2cccc([N+](=O)[O-])c2[nH]1 + chlorine, ClCl -> hydrogen chloride, Cl + O=Cc1[nH]c2c([N+](=O)[O-])cccc2c1Cl; broken H-C in O=Cc1cc2cccc([N+](=O)[O-])c2[nH]1 120.7, Cl-Cl in chlorine, ClCl 57.8; formed H-Cl in hydrogen chloride, Cl 103.0, C-Cl in O=Cc1[nH]c2c([N+](=O)[O-])cccc2c1Cl 101.9; ΔH 178.5 - 204.9 = -26.4 kcal/mol